A relaxed molecule: calculated positions (Å); atoms in the order of the SMILES, hydrogens last

24
C9H10BFO3
O 0.763 -2.124 -2.264
B 0.977 -2.905 -1.159
O 1.067 -4.255 -1.388
C 1.085 -2.322 0.264
C 1.118 -1.028 0.623
O 1.211 -0.721 1.947
C 1.097 0.161 -0.295
C -0.050 1.090 0.026
C 0.165 2.329 0.624
C -0.898 3.174 0.934
C -2.177 2.752 0.633
F -3.213 3.558 0.920
C -2.432 1.526 0.040
C -1.361 0.698 -0.257
H 0.723 -2.663 -3.057
H 1.228 -4.761 -0.592
H 1.132 -3.014 1.101
H 1.042 0.219 2.063
H 1.036 -0.181 -1.323
H 2.042 0.698 -0.172
H 1.177 2.654 0.835
H -0.744 4.140 1.391
H -3.450 1.240 -0.179
H -1.536 -0.265 -0.717

Bonds of each atom but hydrogen, with their lengths:
O1: B2 1.370, H15 0.960
B2: O1 1.370, O3 1.372, C4 1.542
O3: B2 1.372, H16 0.957
C4: B2 1.542, C5 1.343, H17 1.087
C5: C4 1.343, O6 1.362, C7 1.502
O6: C5 1.362, H18 0.962
C7: C5 1.502, C8 1.511, H19 1.085, H20 1.094
C8: C7 1.511, C9 1.392, C14 1.397
C9: C8 1.392, C10 1.393, H21 1.084
C10: C9 1.393, C11 1.380, H22 1.080
C11: C10 1.380, F12 1.344, C13 1.386
F12: C11 1.344
C13: C11 1.386, C14 1.386, H23 1.080
C14: C8 1.397, C13 1.386, H24 1.081

Double bond: C4=C5
Aromatic bonds: C8:C9, C8:C14, C9:C10, C10:C11, C11:C13, C13:C14

C4=C5 E: B2 and O6 on opposite sides

SMILES: OB(O)/C=C(/O)Cc1ccc(F)cc1